Electron affinities of radicals (computed, isolated molecules, 298.15 K, machine-learned potential, ±0.02 eV)

{"radical": "CN([CH]C(=O)O)C(=O)CN", "anion": "CN([CH-]C(=O)O)C(=O)CN", "electron_affinity_ev": 2.214}
{"radical": "CN([CH]C(=O)O)C(=O)CO", "anion": "CN([CH-]C(=O)O)C(=O)CO", "electron_affinity_ev": 2.452}
{"radical": "CN([CH]C(=O)O)C(=O)CS(C)(=O)=O", "anion": "CN([CH-]C(=O)O)C(=O)CS(C)(=O)=O", "electron_affinity_ev": 2.603}
{"radical": "CN([CH]C(=O)O)C(=O)C[N+](=O)[O-]", "anion": "CN([CH-]C(=O)O)C(=O)C[N+](=O)[O-]", "electron_affinity_ev": 2.697}
{"radical": "[CH2]S(=O)(=O)CC(=O)N(C)CC(=O)O", "anion": "[CH2-]S(=O)(=O)CC(=O)N(C)CC(=O)O", "electron_affinity_ev": 3.008}
{"radical": "CN(CC(=O)O)C(=O)[CH]S(C)(=O)=O", "anion": "CN(CC(=O)O)C(=O)[CH-]S(C)(=O)=O", "electron_affinity_ev": 3.597}
{"radical": "CN(CC([O])=O)C(=O)CO", "anion": "CN(CC(=O)[O-])C(=O)CO", "electron_affinity_ev": 4.118}
{"radical": "CN(CC([O])=O)C(=O)CS(C)(=O)=O", "anion": "CN(CC(=O)[O-])C(=O)CS(C)(=O)=O", "electron_affinity_ev": 4.243}
{"radical": "CN(CC([O])=O)C(=O)C[N+](=O)[O-]", "anion": "CN(CC(=O)[O-])C(=O)C[N+](=O)[O-]", "electron_affinity_ev": 4.383}